Calculated conformers of Brc1cccc(/C=C/c2ccncc2)c1 (gas phase, atoms numbered as in the SMILES, hydrogens last, ±0.1 kcal/mol):

{"conformer": "1", "shape": "C5-C6-C7-C8 178°; C7-C8-C9-C10 180°", "energy_above_the_lowest_kcal_per_mol": 0.00}
{"conformer": "2", "shape": "C5-C6-C7-C8 -1°; C7-C8-C9-C10 0°", "energy_above_the_lowest_kcal_per_mol": 0.07}